## Ladder cut from zinc oxide, Zn18O18, heated, 1.5 ps at each temperature, calculated

| temperature (K) | bonds left from before heating | pieces | outcome |
| --- | --- | --- | --- |
| 300 | 100% | 1 | bends but holds |
| 700 | 100% | 1 | bends but holds |
| 1100 | 100% | 1 | bends but holds |
| 1600 | 100% | 1 | bends but holds |
| 2200 | 100% | 1 | bends but holds |


## Octopus cut from calcium oxide, Ca22O22

Root-mean-square spreads of the atoms along three axes (Å): as cut 4.2 × 3.3 × 1.7, relaxed 2.8 × 2.6 × 2.0

Energy released: 55.5 eV, ±2%


## Spider cut from zinc sulfide, Zn20S20

Root-mean-square spreads of the atoms along three axes (Å): as cut 4.1 × 4.0 × 1.4, relaxed 3.3 × 3.0 × 1.5

Energy released: 37.6 eV, ±2%


## Spiral cut from silver, Ag46

Root-mean-square spreads of the atoms along three axes (Å): as cut 5.3 × 4.9 × 3.4, relaxed 2.9 × 2.5 × 2.1

Energy released: 38.9 eV, error not measured

As cut (Å):
Ag -8.13 -4.05 4.09
Ag -8.10 -2.06 2.03
Ag -8.15 0.00 4.07
Ag -8.13 2.05 2.02
Ag -6.10 -6.11 4.03
Ag -6.05 -4.03 2.03
Ag -6.09 -2.01 4.07
Ag -6.08 0.02 2.07
Ag -6.06 2.03 4.04
Ag -6.11 4.06 2.01
Ag -6.13 4.09 10.13
Ag -4.06 -8.13 4.06
Ag -4.04 -6.06 6.08
Ag -4.09 6.10 2.02
Ag -4.04 6.04 10.16
Ag -2.01 -8.12 6.07
Ag -2.05 -6.11 4.08
Ag -2.01 6.10 -0.01
Ag -2.04 6.08 8.12
Ag -2.05 8.11 2.04
Ag -2.04 8.10 10.10
Ag -0.04 -8.11 4.07
Ag 0.01 -6.07 6.08
Ag 0.00 6.12 2.03
Ag -0.03 6.10 10.16
Ag 2.03 -8.16 6.11
Ag 2.01 4.06 10.13
Ag 2.06 6.09 -0.01
Ag 2.04 6.12 8.11
Ag 2.02 8.12 10.15
Ag 4.07 -6.09 6.04
Ag 4.05 4.10 0.02
Ag 4.07 4.04 8.08
Ag 4.08 6.09 2.02
Ag 4.08 6.10 10.16
Ag 6.10 -6.04 8.11
Ag 6.07 -4.08 6.07
Ag 6.09 -1.99 -0.02
Ag 6.07 -2.02 8.11
Ag 6.08 -0.00 -2.03
Ag 6.09 -0.05 6.11
Ag 6.08 2.00 -0.01
Ag 6.07 2.03 8.13
Ag 6.08 4.05 10.16
Ag 8.11 0.02 0.05
Ag 8.16 0.03 8.14

Relaxed (Å):
Ag -5.04 -0.93 4.92
Ag -6.15 -0.42 2.40
Ag -4.58 1.50 3.60
Ag -4.32 0.98 0.88
Ag -3.80 -2.99 6.48
Ag -3.45 -1.02 2.59
Ag -2.36 -1.13 5.24
Ag -1.57 0.54 1.02
Ag -1.80 1.11 3.73
Ag -2.71 2.98 1.92
Ag -3.46 1.23 6.17
Ag -2.47 -3.40 3.82
Ag -1.49 -1.69 7.80
Ag -3.01 3.59 4.67
Ag -1.93 0.86 8.67
Ag -1.18 -3.92 6.25
Ag -0.69 -1.41 2.88
Ag -1.16 5.00 2.99
Ag -0.66 0.80 6.29
Ag -1.20 5.55 5.79
Ag -1.78 3.23 7.22
Ag 0.36 -3.86 3.92
Ag 0.34 -1.68 5.54
Ag -0.28 3.22 4.76
Ag 0.45 2.27 8.81
Ag 1.01 -3.12 7.83
Ag 0.96 -0.39 8.23
Ag 0.14 2.63 1.98
Ag 1.61 4.98 5.94
Ag 0.10 4.96 8.24
Ag 2.71 -3.16 5.62
Ag 1.13 -0.04 1.29
Ag 1.70 2.19 6.32
Ag 0.99 0.78 3.98
Ag 2.68 3.88 8.30
Ag 3.53 -1.68 8.02
Ag 2.68 -0.34 5.88
Ag 2.09 -1.76 3.27
Ag 5.22 0.35 6.39
Ag 3.92 -0.47 1.74
Ag 4.03 1.20 3.93
Ag 2.86 2.07 1.52
Ag 2.32 3.41 3.81
Ag 3.31 1.15 8.29
Ag 4.66 -1.50 4.30
Ag 4.20 3.01 6.07


## Stick-man cut from germanium, Ge22H32, heated, 1.5 ps at each temperature

temperature (K),bonds left from before heating,pieces,outcome
300,100%,1,bends but holds
700,100%,1,bends but holds
1100,100%,1,bends but holds
1600,100%,1,bends but holds
2200,100%,1,bends but holds

Relaxed (Å):
Ge -2.55 0.47 -1.81
Ge -2.59 -0.38 7.73
Ge -0.81 -1.07 -2.46
Ge -0.92 -1.99 7.06
Ge -0.97 2.14 -1.04
Ge -0.92 1.25 8.37
Ge 0.07 0.33 -4.23
Ge -0.11 0.82 0.80
Ge -0.13 -0.70 5.17
Ge -0.07 -0.08 10.22
Ge 0.85 -0.84 -0.68
Ge 1.56 -1.67 3.77
Ge 0.87 -1.74 8.73
Ge 0.83 2.03 -2.69
Ge 1.56 1.85 2.20
Ge 0.77 1.04 6.61
Ge 1.47 1.00 11.71
Ge 2.51 0.63 -1.64
Ge 3.00 0.10 3.01
Ge 2.49 -0.36 7.57
Ge 2.99 2.29 10.38
Ge 4.13 0.76 8.93
H -3.41 0.88 -3.00
H -3.45 0.01 -0.67
H -3.47 0.00 6.54
H -3.47 -0.77 8.92
H -1.21 -2.50 -2.81
H -1.37 -3.43 6.79
H -1.49 3.54 -0.73
H -1.38 2.67 8.68
H 1.23 -0.27 -5.02
H -1.03 0.77 -5.19
H -1.26 0.28 1.66
H -1.32 -0.23 4.32
H -1.27 -0.64 10.99
H 1.33 -2.14 -0.05
H 0.89 -2.33 2.56
H 2.34 -2.74 4.53
H 1.36 -3.04 9.35
H 1.27 3.37 -3.27
H 0.88 2.54 3.38
H 2.33 2.90 1.41
H 1.21 2.35 5.97
H 0.69 1.88 12.69
H 2.24 -0.04 12.51
H 3.36 1.30 -0.57
H 3.41 -0.00 -2.69
H 3.88 0.59 4.16
H 3.91 -0.37 1.88
H 3.18 -1.13 6.44
H 3.97 3.08 11.24
H 2.19 3.27 9.52
H 4.92 -0.26 9.76
H 5.11 1.48 8.01


## Wagon cut from silicon carbide, C33H74Si25, heated, 1.5 ps at each temperature

| temperature (K) | bonds left from before heating | pieces | outcome |
| --- | --- | --- | --- |
| 300 | 100% | 1 | holds its shape |
| 700 | 100% | 1 | holds its shape |
| 1100 | 100% | 1 | holds its shape |
| 1600 | 100% | 1 | holds its shape |
| 2200 | 100% | 1 | bends but holds |